A distorted molecule: computed positions (Å) and forces (eV/Å, ±0.009); atoms in the order of the SMILES, hydrogens last

# CS(=O)(=O)CC(=O)OCC(F)F

Energy above the relaxed shape: 11.306 eV

atom x y z Fx Fy Fz
C1 -0.740 -2.818 -1.320 0.024 -4.918 6.249
S2 -0.252 -2.326 0.530 -30.477 -8.112 -0.884
O3 0.939 -2.040 0.492 26.759 5.726 0.731
O4 -0.982 -3.381 1.469 3.244 4.257 -3.334
C5 -1.249 -0.672 0.679 -2.444 -2.534 -5.172
C6 -0.625 0.448 -0.207 -2.270 -6.437 0.698
O7 -0.434 0.430 -1.370 -1.208 -0.920 -3.316
O8 -0.041 1.198 0.550 4.071 4.875 3.797
C9 0.819 2.031 -0.248 1.770 2.825 4.788
C10 1.478 3.251 0.983 19.853 -21.561 -19.496
F11 2.475 3.785 0.329 1.531 4.980 -2.462
F12 0.771 3.688 1.596 -22.314 16.514 17.739
H13 -1.785 -2.973 -1.169 -0.697 -0.153 -0.455
H14 -0.215 -3.840 -1.341 -0.784 1.535 -0.419
H15 -0.482 -2.171 -2.014 1.427 3.228 -2.950
H16 -1.200 -0.664 1.692 -0.322 1.272 3.015
H17 -2.328 -0.910 0.222 2.295 0.254 1.458
H18 1.449 1.542 -0.940 1.139 -0.792 0.158
H19 0.195 2.581 -0.771 -2.886 2.765 -2.952
H20 2.076 2.549 1.410 1.290 -2.804 2.807